# Calculated tautomers (gas phase, 298.15 K, from a machine-learned potential, ±0.3 kcal/mol)

{"tautomer_a": "ON=c1nco[nH]1", "tautomer_b": "ONc1ncon1", "delta_h_a_to_b_kcal_per_mol": -11.5, "delta_g_a_to_b_kcal_per_mol": -11.8}
{"tautomer_a": "ON=c1[nH]nn[nH]1", "tautomer_b": "ONc1nn[nH]n1", "delta_h_a_to_b_kcal_per_mol": -5.7, "delta_g_a_to_b_kcal_per_mol": -4.6}
{"tautomer_a": "ONc1nnn[nH]1", "tautomer_b": "ONc1nn[nH]n1", "delta_h_a_to_b_kcal_per_mol": -0.2, "delta_g_a_to_b_kcal_per_mol": -0.3}
{"tautomer_a": "ON=c1nn[nH][nH]1", "tautomer_b": "ONc1nn[nH]n1", "delta_h_a_to_b_kcal_per_mol": -20.6, "delta_g_a_to_b_kcal_per_mol": -21.0}
{"tautomer_a": "O=NC1=NNNN1", "tautomer_b": "ONc1nn[nH]n1", "delta_h_a_to_b_kcal_per_mol": -51.8, "delta_g_a_to_b_kcal_per_mol": -52.0}